Geometry, computed (isolated molecules, Å, at the energy minimum):

CC1CCN(C(=O)Nc2ccccn2)CC1, C12H17N3O:

33
CC1CCN(C(=O)Nc2ccccn2)CC1 C12H17N3O
C 3.618 -0.181 2.183
H 1.822 -0.845 0.243
H 3.007 -1.035 2.479
H 3.943 0.328 3.090
H -2.999 -0.834 0.647
H 1.904 1.890 2.879
C -4.218 -1.966 -0.733
H -5.196 -2.973 -2.379
C -2.249 -0.793 -1.368
O -1.541 0.788 0.944
C -4.370 -2.357 -2.060
C 1.595 1.310 2.007
N -2.376 -1.160 -2.644
N 0.369 1.442 -0.119
C -3.146 -1.171 -0.364
H -4.933 -2.277 0.015
H 3.459 1.601 1.009
H 4.502 -0.561 1.671
H -0.149 2.522 1.572
H -0.616 0.166 -2.006
H 2.100 1.845 -1.171
C 2.821 0.753 1.286
H -3.491 -2.198 -4.016
H 0.974 0.485 2.368
C 1.528 0.966 -0.867
H 1.331 3.047 0.753
H 3.273 -0.263 -0.569
H 1.227 0.456 -1.777
C 2.395 0.055 -0.003
C -3.420 -1.925 -2.971
C 0.754 2.178 1.081
N -1.108 -0.021 -1.150
C -0.808 0.729 -0.030

Rotational constants (GHz): 1.345, 0.245, 0.236

C[C@@H]1CCN(/C=C/c2cn(C#N)cn2)O1, C10H12N4O:

27
C[C@@H]1CCN(/C=C/c2cn(C#N)cn2)O1 C10H12N4O
C -2.035 -1.371 0.282
C 3.099 1.635 0.342
N -5.853 -3.923 -0.464
H 1.667 3.225 -0.008
N -3.768 -2.720 0.213
H 2.555 -0.472 0.406
H 2.804 1.756 -2.435
O 0.952 1.392 -0.585
H -3.465 -1.369 -1.443
C -0.020 -0.139 0.866
H -3.363 -3.654 2.102
N -2.023 -2.139 1.446
H 3.249 3.390 -1.919
C -4.886 -3.363 -0.155
C -3.052 -2.921 1.378
H 3.937 1.295 -0.264
H 2.514 0.308 2.008
H 3.478 2.310 1.106
C -1.022 -0.373 0.006
H -1.099 0.197 -0.908
H 1.612 3.064 -2.497
C 2.447 2.653 -1.932
N 0.941 0.852 0.738
C 2.029 2.330 -0.521
C -3.105 -1.715 -0.492
H 0.067 -0.701 1.786
C 2.338 0.454 0.945

Rotational constants (GHz): 2.265, 0.206, 0.191